Acidities, computed (gas phase, 298.15 K, ±0.5 kcal/mol)

**C=CCNC=CCN**

{"ion_formed": "C=CC[N-]C=CCN", "atom": "N", "deprotonation_enthalpy_kcal_per_mol": 364.9}
{"ion_formed": "C=CCNC=CC[NH-]", "atom": "N", "deprotonation_enthalpy_kcal_per_mol": 385.2}

**O=C(C=CCF)CCO**

{"ion_formed": "O=C(C=CCF)[CH-]CO", "atom": "C", "deprotonation_enthalpy_kcal_per_mol": 349.1}
{"ion_formed": "O=C(C=CCF)CC[O-]", "atom": "O", "deprotonation_enthalpy_kcal_per_mol": 362.9}

**C=C(C)C(=C)C=CCO**

{"ion_formed": "C=C(C)C(=C)C=CC[O-]", "atom": "O", "deprotonation_enthalpy_kcal_per_mol": 369.9}